## Conformers of CC(=O)NC(C)(C)CC(C)(C)C, computed (gas phase, atoms numbered as in the SMILES, hydrogens last, ±0.1 kcal/mol)

conformer: shape | ΔE (kcal/mol)
1: C1-C2-N4-C5 -179°; C2-N4-C5-C6 -178°; N4-C5-C8-C9 67°; C5-C8-C9-C10 -49° | 0.00
2: C1-C2-N4-C5 -180°; C2-N4-C5-C6 -58°; N4-C5-C8-C9 73°; C5-C8-C9-C10 -49° | 0.54
3: C1-C2-N4-C5 179°; C2-N4-C5-C6 -59°; N4-C5-C8-C9 52°; C5-C8-C9-C10 -69° | 0.68
4: C1-C2-N4-C5 -178°; C2-N4-C5-C6 175°; N4-C5-C8-C9 167°; C5-C8-C9-C10 168° | 1.05
5: C1-C2-N4-C5 177°; C2-N4-C5-C6 61°; N4-C5-C8-C9 -169°; C5-C8-C9-C10 -48° | 1.68